**Bond dissociation enthalpies of COC(N)C(=O)NCc1ccccc1, computed (isolated molecules, 298.15 K, ±0.6 kcal/mol)**

bond: radicals formed; bond dissociation enthalpy (kcal/mol)
C-O: [CH3] + NC([O])C(=O)NCc1ccccc1; 83.0
C-O: C[O] + N[CH]C(=O)NCc1ccccc1; 77.6
C-N: CO[CH]C(=O)NCc1ccccc1 + [NH2]; 80.9
C-C: CO[CH]N + O=[C]NCc1ccccc1; 84.1
C-N: COC(N)[C]=O + [NH]Cc1ccccc1; 99.8
C-N: COC(N)C([NH])=O + [CH2]c1ccccc1; 86.7
C-C: [CH2]NC(=O)C(N)OC + [c]1ccccc1; 95.8
C-H: [CH2]OC(N)C(=O)NCc1ccccc1 + [H]; 97.6
C-H: CO[C](N)C(=O)NCc1ccccc1 + [H]; 85.8
N-H: COC([NH])C(=O)NCc1ccccc1 + [H]; 100.3
N-H: COC(N)C(=O)[N]Cc1ccccc1 + [H]; 109.5
C-H: COC(N)C(=O)N[CH]c1ccccc1 + [H]; 82.0
C-H: COC(N)C(=O)NCc1[c]cccc1 + [H]; 112.4
C-H: COC(N)C(=O)NCc1c[c]ccc1 + [H]; 112.5
C-H: COC(N)C(=O)NCc1cc[c]cc1 + [H]; 112.8